**Proton affinities, computed (isolated molecules, 298.15 K, ±0.02 eV)**

C=CC=C(C#N)C=O

ion formed: atom | proton affinity (eV)
- C=CC=C(C#N)C=[OH+]: O | 8.263
- C=CC=C(C#[NH+])C=O: N | 8.212

N#CCCC(=O)CCO

- N#CCCC(=[OH+])CCO: O | 8.742
- N#CCCC(=O)CC[OH2+]: O | 8.700
- [NH+]#CCCC(=O)CCO: N | 8.305

C#Cc1coc(C#C)n1

- C#Cc1coc(C#C)[nH+]1: N | 9.150

COC(=O)OCP(C)C

- COC(=O)OC[PH+](C)C: P | 9.765
- COC(=[OH+])OCP(C)C: O | 8.732
- COC(=O)[OH+]CP(C)C: O | 7.857
- C[OH+]C(=O)OCP(C)C: O | 7.733

COc1cc(C)no1

- C[OH+]c1cc(C)no1: O | 7.408

NC(=O)CC(=O)O

- NC(=[OH+])CC(=O)O: O | 9.140

ONC1CCCCCN1

- ONC1CCCCC[NH2+]1: N | 10.020
- O[NH2+]C1CCCCCN1: N | 9.626

NCCCOO

- [NH3+]CCCOO: N | 9.761

OB(O)N1CCCNC1

- OB(O)N1CCC[NH2+]C1: N | 9.744
- OB(O)[NH+]1CCCNC1: N | 9.620
- OB([OH2+])N1CCCNC1: O | 8.172

C1=CC(C2CC2)CO1

- C1=CC(C2CC2)C[OH+]1: O | 8.226

CNCS(C)(=O)=O

- C[NH2+]CS(C)(=O)=O: N | 9.249

CS(=O)CC=C=O

- CS(=[OH+])CC=C=O: O | 9.156